Enthalpies of isomers (calculated, gas phase, 298.15 K)

C9H8FNO2 (±0.6 kcal/mol)

| isomer | enthalpy above the lowest of these (kcal/mol) |
| --- | --- |
| N#C[C@](O)(CO)c1ccc(F)cc1 | 27.1 |
| N#CCC(O)(O)c1ccc(F)cc1 | 15.2 |
| NC(=O)CC(=O)c1ccc(F)cc1 | 0.0 |

C12H11F3O2 (±0.7 kcal/mol)

| isomer | enthalpy above the lowest of these (kcal/mol) |
| --- | --- |
| CC(=O)Oc1cccc(/C=C/CC(F)(F)F)c1 | 0.0 |
| CC(=O)Cc1cccc(/C=C\OC(F)(F)F)c1 | 11.5 |
| C=Cc1c(C(C)=O)ccc(C)c1OC(F)(F)F | 14.0 |
| COC(=O)C/C=C/c1cccc(C(F)(F)F)c1 | 4.5 |

C11H16O3 (±0.2 kcal/mol)

| isomer | enthalpy above the lowest of these (kcal/mol) |
| --- | --- |
| C=C[C@H](OC/C=C/C(=C)C)C(=O)OC | 0.0 |
| C=C[C@H](OC/C=C\C(=C)C)C(=O)OC | 4.2 |

C6H10O2S2 (±0.2 kcal/mol)

| isomer | enthalpy above the lowest of these (kcal/mol) |
| --- | --- |
| CS/C=C/C=C/S(C)(=O)=O | 0.0 |
| CS/C=C\C=C\S(C)(=O)=O | 0.6 |
| CS/C=C/C=C\S(C)(=O)=O | 2.3 |
| CS/C=C\C=C/S(C)(=O)=O | 2.4 |